Vibrations of C=CCCC[C@H](Cl)C1CCC1, C10H17Cl, calculated (gas phase, harmonic)

Harmonic vibrations (cm^-1): 40, 49, 72, 85, 110, 126, 154, 163, 239, 268, 326, 361, 407, 441, 509, 636, 658, 689, 758, 789, 801, 864, 910, 934, 939, 946, 963, 988, 1002, 1020, 1044, 1055, 1074, 1091, 1115, 1151, 1175, 1205, 1218, 1227, 1258, 1259, 1264, 1268, 1284, 1290, 1303, 1321, 1325, 1339, 1368, 1400, 1416, 1460, 1478, 1482, 1489, 1491, 1510, 1517, 1695, 3016, 3016, 3033, 3049, 3052, 3057, 3060, 3063, 3071, 3074, 3092, 3116, 3126, 3138, 3138, 3146, 3234
Zero-point energy: 653.8 kJ/mol
Entropy at 298.15 K (vibrations below 60 cm^-1 counted as 60): 473.9 J/(mol K)
Rotational constants (GHz): 1.763, 0.370, 0.318